Computed effects of one substituent (gas phase, 298.15 K, ±1.9 kJ/mol):

**Bond dissociation enthalpy**

substituent	molecule	product	bond dissociation enthalpy (kJ/mol)
2-hydroxyethyl	CC(=O)OC(CCCO)C(=O)O	CC(=O)OC([C]=O)CCCO + [OH]	453
methoxycarbonyl	COC(=O)CC(OC(C)=O)C(=O)O	COC(=O)CC([C]=O)OC(C)=O + [OH]	455
H	CC(=O)OC(C)C(=O)O	CC(=O)OC(C)[C]=O + [OH]	457
2-furyl	CC(=O)OC(Cc1ccco1)C(=O)O	CC(=O)OC([C]=O)Cc1ccco1 + [OH]	457
4-chlorophenyl	CC(=O)OC(Cc1ccc(Cl)cc1)C(=O)O	CC(=O)OC([C]=O)Cc1ccc(Cl)cc1 + [OH]	458
dihydroxyboryl	CC(=O)OC(CB(O)O)C(=O)O	CC(=O)OC([C]=O)CB(O)O + [OH]	463

substituent	molecule	product	bond dissociation enthalpy (kJ/mol)
vinyl	C=CCNCN(C)C	[CH2]C=C + CN(C)C[NH]	286
phenyl	CN(C)CNCc1ccccc1	CN(C)C[NH] + [CH2]c1ccccc1	298
formyl	CN(C)CNCC=O	CN(C)C[NH] + [CH2]C=O	322
mercapto	CN(C)CNCS	CN(C)C[NH] + [CH2]S	330
acetyl	CC(=O)CNCN(C)C	[CH2]C(C)=O + CN(C)C[NH]	331
amino	CN(C)CNCN	CN(C)C[NH] + [CH2]N	332
ethyl	CCCNCN(C)C	[CH2]CC + CN(C)C[NH]	346
trifluoromethyl	CN(C)CNCC(F)(F)F	CN(C)C[NH] + [CH2]C(F)(F)F	358
methylsulfonyl	CN(C)CNCS(C)(=O)=O	CN(C)C[NH] + [CH2]S(C)(=O)=O	367
hydroxy	CN(C)CNCO	CN(C)C[NH] + [CH2]O	369
bromo	CN(C)CNCBr	CN(C)C[NH] + [CH2]Br	370
acetoxy	CC(=O)OCNCN(C)C	[CH2]OC(C)=O + CN(C)C[NH]	372

**Deprotonation enthalpy**

substituent	molecule	product	deprotonation enthalpy (kJ/mol)
nitro	C#CC(C)CC[N+](=O)[O-]	C#CC(C)C[CH-][N+](=O)[O-]	1470
formyl	C#CC(C)CCC=O	C#CC(C)C[CH-]C=O	1510
acetyl	C#CC(C)CCC(C)=O	C#CC(C)C[CH-]C(C)=O	1515
methylsulfonyl	C#CC(C)CCS(C)(=O)=O	C#CC(C)C[CH-]S(C)(=O)=O	1521
carboxy	C#CC(C)CCC(=O)O	C#CC(C)C[CH-]C(=O)O	1524
methoxycarbonyl	C#CC(C)CCC(=O)OC	C#CC(C)C[CH-]C(=O)OC	1536
cyano	C#CC(C)CCC#N	C#CC(C)C[CH-]C#N	1547
carbamoyl	C#CC(C)CCC(N)=O	C#CC(C)C[CH-]C(N)=O	1549